**Conformers (calculated, isolated molecules, atoms numbered as in the SMILES, hydrogens last, ±0.4 kJ/mol)**

CCN(C=O)CC=O:

conformer,shape,energy above the lowest (kJ/mol)
1,C1-C2-N3-C4 117°; C2-N3-C4-O5 174°; C2-N3-C6-C7 -76°; N3-C6-C7-O8 1°,0.0
2,C1-C2-N3-C4 -114°; C2-N3-C4-O5 178°; C2-N3-C6-C7 -90°; N3-C6-C7-O8 144°,1.5
3,C1-C2-N3-C4 93°; C2-N3-C4-O5 -1°; C2-N3-C6-C7 75°; N3-C6-C7-O8 -142°,6.4

Cc1ccc([C@H]2C=C[C@@H](c3ccco3)C=C2)cc1:

conformer,shape,energy above the lowest (kJ/mol)
1,C4-C5-C6-C7 -56°; C8-C9-C10-C11 108°,0.0
2,C4-C5-C6-C7 125°; C8-C9-C10-C11 106°,0.0
3,C4-C5-C6-C7 118°; C8-C9-C10-C11 -117°,0.4
4,C4-C5-C6-C7 -59°; C8-C9-C10-C11 -119°,0.4

O=C(O)c1cncc(C[C@@]2(S)CCSC2)c1:

conformer,shape,energy above the lowest (kJ/mol)
1,O1-C2-O3-H17 0°; O1-C2-C4-C5 -179°; C7-C8-C9-C10 93°; C8-C9-C10-S11 -66°; C9-C10-S11-H22 66°,0.0
2,O1-C2-O3-H17 0°; O1-C2-C4-C5 179°; C7-C8-C9-C10 88°; C8-C9-C10-S11 64°; C9-C10-S11-H22 -163°,0.9
3,O1-C2-O3-H17 0°; O1-C2-C4-C5 178°; C7-C8-C9-C10 90°; C8-C9-C10-S11 64°; C9-C10-S11-H22 62°,1.6
4,O1-C2-O3-H17 0°; O1-C2-C4-C5 1°; C7-C8-C9-C10 89°; C8-C9-C10-S11 -178°; C9-C10-S11-H22 -161°,2.4
5,O1-C2-O3-H17 0°; O1-C2-C4-C5 -180°; C7-C8-C9-C10 -91°; C8-C9-C10-S11 65°; C9-C10-S11-H22 62°,2.6

N#CCCBC(F)(F)F:

conformer,shape,energy above the lowest (kJ/mol)
1,C2-C3-C4-B5 61°; C3-C4-B5-C6 -179°; C4-B5-C6-F7 4°,0.0
2,C2-C3-C4-B5 180°; C3-C4-B5-C6 180°; C4-B5-C6-F7 -1°,0.7
3,C2-C3-C4-B5 -61°; C3-C4-B5-C6 178°; C4-B5-C6-F7 58°,2.1
4,C2-C3-C4-B5 -180°; C3-C4-B5-C6 -179°; C4-B5-C6-F7 60°,3.2
5,C2-C3-C4-B5 -180°; C3-C4-B5-C6 1°; C4-B5-C6-F7 -1°,3.5

CC(=O)[C@@H]1CCSCC[C@H]1OCc1cccc([Si](C)(C)C)c1:

conformer,shape,energy above the lowest (kJ/mol)
1,C1-C2-C4-C5 -144°; C9-C10-O11-C12 -75°; C10-O11-C12-C13 -59°; O11-C12-C13-C14 140°; C16-C17-Si18-C19 130°,0.0
2,C1-C2-C4-C5 -137°; C9-C10-O11-C12 -124°; C10-O11-C12-C13 64°; O11-C12-C13-C14 -123°; C16-C17-Si18-C19 124°,4.9
3,C1-C2-C4-C5 -136°; C9-C10-O11-C12 -124°; C10-O11-C12-C13 65°; O11-C12-C13-C14 -127°; C16-C17-Si18-C19 58°,5.8
4,C1-C2-C4-C5 58°; C9-C10-O11-C12 -65°; C10-O11-C12-C13 -62°; O11-C12-C13-C14 113°; C16-C17-Si18-C19 46°,8.8
5,C1-C2-C4-C5 -40°; C9-C10-O11-C12 -135°; C10-O11-C12-C13 -65°; O11-C12-C13-C14 -78°; C16-C17-Si18-C19 58°,8.8

CN[C@@H]1CC[C@@H](/C(S)=N/O)CC[C@@H](C=O)C1:

conformer,shape,energy above the lowest (kJ/mol)
1,C1-N2-C3-C4 -68°; C5-C6-C7-S8 63°; C6-C7-S8-H27 179°; C7-N9-O10-H28 180°; C12-C13-C14-O15 130°,0.0
2,C1-N2-C3-C4 -165°; C5-C6-C7-S8 178°; C6-C7-S8-H27 175°; C7-N9-O10-H28 -179°; C12-C13-C14-O15 3°,2.4
3,C1-N2-C3-C4 -67°; C5-C6-C7-S8 -148°; C6-C7-S8-H27 -172°; C7-N9-O10-H28 179°; C12-C13-C14-O15 131°,2.9
4,C1-N2-C3-C4 -71°; C5-C6-C7-S8 66°; C6-C7-S8-H27 178°; C7-N9-O10-H28 -180°; C12-C13-C14-O15 137°,6.0
5,C1-N2-C3-C4 -172°; C5-C6-C7-S8 59°; C6-C7-S8-H27 180°; C7-N9-O10-H28 -179°; C12-C13-C14-O15 128°,9.9